## Electron affinities of radicals (calculated, isolated molecules, 298.15 K, ±0.5 kcal/mol)

radical: anion; electron affinity (kcal/mol)
CC(C)C1COC(=O)[C]1Cl: CC(C)C1COC(=O)[C-]1Cl; 46.6